Conformers of CC(C)(C)[C@@H]1C[C@@H](Br)[C@](O)(Sc2cccc3ccccc23)CS1, computed (gas phase, atoms numbered as in the SMILES, hydrogens last, ±0.1 kcal/mol):

{"conformer": "1", "shape": "C1-C2-C5-C6 56°; C7-C9-O10-H37 46°; C7-C9-S11-C12 50°; C9-S11-C12-C13 66°; C2 on C5 equatorial; Br8 on C7 axial; O10 on C9 equatorial; S11 on C9 axial", "delta_e_kcal_per_mol": 0.00}
{"conformer": "2", "shape": "C1-C2-C5-C6 -61°; C7-C9-O10-H37 -170°; C7-C9-S11-C12 46°; C9-S11-C12-C13 64°; C2 on C5 equatorial; Br8 on C7 axial; O10 on C9 equatorial; S11 on C9 axial", "delta_e_kcal_per_mol": 1.07}
{"conformer": "3", "shape": "C1-C2-C5-C6 69°; C7-C9-O10-H37 30°; C7-C9-S11-C12 62°; C9-S11-C12-C13 76°", "delta_e_kcal_per_mol": 3.58}
{"conformer": "4", "shape": "C1-C2-C5-C6 -180°; C7-C9-O10-H37 46°; C7-C9-S11-C12 128°; C9-S11-C12-C13 97°; C2 on C5 equatorial; Br8 on C7 axial; O10 on C9 equatorial; S11 on C9 axial", "delta_e_kcal_per_mol": 3.67}
{"conformer": "5", "shape": "C1-C2-C5-C6 -44°; C7-C9-O10-H37 90°; C7-C9-S11-C12 -172°; C9-S11-C12-C13 99°; C2 on C5 axial; Br8 on C7 equatorial; O10 on C9 axial; S11 on C9 equatorial", "delta_e_kcal_per_mol": 3.76}